Bond strengths of C#Cc1ncc(OC(C)=O)cn1 (computed, isolated molecules, 298.15 K, from a machine-learned potential, ±0.5 kcal/mol)

| bond | radicals formed | bond dissociation enthalpy (kcal/mol) |
| --- | --- | --- |
| C-O | C#Cc1ncc([O])cn1 + acetyl radical (C[C]=O) | 76.0 |
| C-C | C#Cc1ncc(O[C]=O)cn1 + methyl radical ([CH3]) | 94.9 |
| C-H | C#Cc1ncc(OC([CH2])=O)cn1 + hydrogen atom ([H]) | 98.5 |
| C-O | C#Cc1nc[c]cn1 + CC([O])=O | 100.0 |
| C-H | C#Cc1n[c]c(OC(C)=O)cn1 + hydrogen atom ([H]) | 107.3 |
| C-C | [C]#C + CC(=O)Oc1cn[c]nc1 | 133.7 |
| C-H | [C]#Cc1ncc(OC(C)=O)cn1 + hydrogen atom ([H]) | 133.9 |